## (AgBr)18 clusters by shape (±1.7 kJ/mol), computed

| shape | neighbours per atom | length × width × height (Å) | energy above the lowest of the shapes tried (kJ/mol) |
| --- | --- | --- | --- |
| stack of 6 rings of 6 atoms | 3.7 | 14.0 × 5.9 × 5.2 | 43 |
| hollow cage | 3.0 | 11.4 × 8.1 × 7.2 | 136 |
| irregular | 3.5 | 10.9 × 7.7 × 7.5 | 0 |

Lowest (Å):
atom,x,y,z
Br,-1.512,4.197,-1.755
Ag,-2.353,1.741,-2.279
Ag,-2.904,3.102,0.483
Br,-4.130,0.981,-0.477
Ag,0.663,2.770,-1.316
Br,-1.867,1.027,-4.749
Ag,0.569,-0.084,-4.158
Br,2.227,1.598,-3.042
Br,-2.393,5.085,2.125
Br,2.272,4.291,0.326
Ag,-0.139,4.732,0.975
Ag,-2.542,-1.088,-0.446
Ag,-1.194,3.176,3.477
Br,-0.580,1.480,1.097
Ag,-2.627,-0.998,-3.529
Br,-3.407,-3.013,-2.284
Br,0.493,-2.502,-5.189
Ag,2.738,0.002,-1.042
Ag,1.975,-3.128,-3.054
Br,4.207,-2.001,-2.304
Ag,1.994,2.328,2.104
Br,3.030,-0.147,1.598
Br,1.364,3.457,4.418
Br,-2.311,1.215,4.835
Ag,0.634,1.054,4.684
Ag,0.509,-0.960,1.244
Ag,-1.490,-0.709,3.411
Br,-1.637,-2.641,1.684
Ag,-1.028,-3.511,-3.253
Br,0.088,-1.238,-1.455
Br,0.637,-5.205,-1.966
Ag,3.273,-3.071,-0.273
Ag,1.992,-2.431,3.210
Br,2.521,-4.389,1.706
Br,0.770,-1.441,5.148
Ag,0.318,-3.727,0.153


## (AgCl)10 clusters by shape (±0.4 kcal/mol)

shape,neighbours per atom,length × width × height (Å),energy above the lowest of the shapes tried (kcal/mol)
block of 2 × 2 × 5 atoms,3.6,9.8 × 3.5 × 3.4,23.4
irregular,2.6,8.6 × 5.6 × 4.3,0.0

Lowest (Å):
20
Ag10Cl10
Cl      1.789      1.034      4.411
Ag     -1.189      1.015      3.509
Ag      1.259     -1.091      3.472
Cl     -1.712     -1.122      4.425
Ag      1.509      1.468      2.040
Cl     -0.903      2.944      2.133
Cl      0.953     -3.002      2.078
Cl      1.686      1.140     -0.363
Ag      1.197     -1.200      0.400
Ag     -1.463     -1.527      2.048
Ag     -1.177      1.159      0.442
Cl     -1.676     -1.169     -0.349
Ag      0.262      2.111     -2.926
Cl     -1.868      2.423     -1.881
Cl      1.836     -2.424     -1.961
Cl      2.199      1.727     -4.233
Ag      2.105     -0.321     -3.063
Ag     -0.315     -2.093     -2.959
Ag     -2.159      0.340     -3.017
Cl     -2.276     -1.686     -4.220


## (BN)24 clusters by shape (machine-learned potential, ±0.4 kcal/mol)

shape	neighbours per atom	length × width × height (Å)	energy above the lowest of the shapes tried (kcal/mol)
hollow cage	3.0	7.2 × 6.8 × 4.2	0.0
stack of 8 rings of 6 atoms	3.8	11.1 × 3.4 × 3.0	777.8

Lowest (Å):
atom,x,y,z
B,0.260,0.314,1.153
N,0.040,-0.924,1.941
B,0.173,-1.051,3.407
N,-0.593,-0.518,4.543
B,0.034,-0.554,5.860
N,-0.186,0.444,6.947
N,-0.546,1.506,1.143
B,-0.430,2.024,2.504
N,0.476,1.523,3.531
B,-0.596,0.933,4.393
N,-1.438,1.773,5.181
B,-0.904,1.629,6.560
B,-0.720,2.952,0.998
N,-1.177,3.237,2.402
B,-0.757,4.363,3.205
N,-0.832,4.328,4.646
B,-1.202,3.188,5.459
N,-0.953,3.046,6.921
N,-0.102,3.986,0.216
B,0.132,5.174,1.061
N,-0.056,5.429,2.493
B,0.026,5.216,5.428
N,-0.150,5.446,6.880
B,-0.056,4.049,7.395
N,1.730,0.305,1.072
B,1.486,-0.743,2.130
N,1.627,-1.254,3.528
B,2.060,-0.621,4.791
N,1.437,-0.863,6.090
B,1.289,0.398,6.912
B,2.327,1.619,1.276
N,2.858,1.925,2.587
B,1.959,1.354,3.547
N,2.659,0.663,4.614
B,2.731,1.663,5.593
N,2.235,1.479,6.963
N,2.302,3.020,0.766
B,2.628,3.276,2.213
N,2.270,4.346,3.121
B,2.223,4.228,4.598
N,2.665,3.136,5.483
B,2.090,2.936,6.855
B,1.391,4.029,0.348
N,1.551,5.421,0.874
B,1.411,5.253,2.350
N,1.500,5.301,5.305
B,1.266,5.131,6.732
N,1.420,3.954,7.593


## (CaO)10 clusters by shape (±0.017 eV)

shape: stack of 2 rings of 10 atoms, block of 2 × 2 × 5 atoms, hollow cage
neighbours per atom: 3.0, 3.6, 3.0
length × width × height (Å): 7.0 × 6.7 × 2.3, 8.9 × 2.4 × 2.3, 6.4 × 5.5 × 5.4
energy above the lowest of the shapes tried (eV): 3.29, 0.00, 1.66

Lowest (Å):
atom,x,y,z
O,1.008,1.143,4.444
Ca,-1.133,1.021,4.461
Ca,1.201,-0.991,4.457
O,-0.939,-1.114,4.466
Ca,1.105,1.260,2.234
O,-1.190,1.048,2.263
O,1.233,-1.041,2.256
O,1.031,1.189,-0.012
Ca,1.244,-1.072,-0.005
Ca,-1.061,-1.253,2.259
Ca,-1.237,1.065,0.006
O,-1.024,-1.197,0.012
Ca,1.069,1.244,-2.259
O,-1.226,1.032,-2.253
O,1.197,-1.057,-2.265
O,0.942,1.109,-4.466
Ca,1.135,-1.025,-4.465
Ca,-1.097,-1.269,-2.233
Ca,-1.198,0.987,-4.452
O,-1.005,-1.148,-4.443


## (CsF)4 clusters by shape (±0.017 eV)

| shape | neighbours per atom | length × width × height (Å) | energy above the lowest (eV) |
| --- | --- | --- | --- |
| flat ring | 2.0 | 6.2 × 6.1 × 0.1 | 1.12 |
| cube | 3.0 | 3.1 × 3.1 × 3.1 | 0.00 |
| flat sheet | 2.5 | 8.0 × 3.2 × 0.0 | 0.85 |

Lowest (Å):
Cs 0.262 1.024 3.370
Cs 1.756 -1.634 0.593
F -1.758 1.333 1.568
Cs -2.309 -1.303 1.167
Cs -0.232 1.747 -0.651
F -0.473 -0.960 -0.816
F 1.745 1.044 1.086
F -0.036 -1.583 2.641


## Lowest clusters found of 3 units (errors not measured)

- CdSe: lowest cluster flat ring, binding energy per unit, from single units 2.68 eV
- CaO: lowest cluster flat ring, binding energy per unit, from single units 3.27 eV
- LiI: lowest cluster flat ring, binding energy per unit, from single units 1.15 eV
- LiF: lowest cluster flat ring, binding energy per unit, from single units 1.70 eV
- ZnS: lowest cluster flat ring, binding energy per unit, from single units 3.13 eV
- RbF: lowest cluster flat sheet, binding energy per unit, from single units 1.19 eV
- KCl: lowest cluster flat sheet, binding energy per unit, from single units 1.13 eV
- NaI: lowest cluster flat ring, binding energy per unit, from single units 1.07 eV
- ZnSe: lowest cluster flat ring, binding energy per unit, from single units 2.91 eV
- MgS: lowest cluster flat ring, binding energy per unit, from single units 3.23 eV
- BeO: lowest cluster flat ring, binding energy per unit, from single units 4.93 eV
- CsF: lowest cluster flat sheet, binding energy per unit, from single units 1.02 eV
- LiBr: lowest cluster flat ring, binding energy per unit, from single units 1.25 eV
- LiCl: lowest cluster flat ring, binding energy per unit, from single units 1.34 eV
- MgO: lowest cluster flat ring, binding energy per unit, from single units 3.98 eV
- BeS: lowest cluster flat ring, binding energy per unit, from single units 3.80 eV
- AgF: lowest cluster flat ring, binding energy per unit, from single units 1.44 eV
- ZnO: lowest cluster flat ring, binding energy per unit, from single units 3.42 eV
- NaBr: lowest cluster flat ring, binding energy per unit, from single units 1.17 eV
- AgCl: lowest cluster flat ring, binding energy per unit, from single units 1.56 eV
- KF: lowest cluster flat ring, binding energy per unit, from single units 1.29 eV
- BaO: lowest cluster bent sheet, binding energy per unit, from single units 2.15 eV
- NaCl: lowest cluster flat ring, binding energy per unit, from single units 1.26 eV
- AgBr: lowest cluster flat ring, binding energy per unit, from single units 1.56 eV
- BN: lowest cluster flat ring, binding energy per unit, from single units 5.66 eV
- NaF: lowest cluster flat ring, binding energy per unit, from single units 1.58 eV
- SrO: lowest cluster bent sheet, binding energy per unit, from single units 2.97 eV
- CdS: lowest cluster flat ring, binding energy per unit, from single units 2.81 eV
- RbCl: lowest cluster flat sheet, binding energy per unit, from single units 1.08 eV
- TlF: lowest cluster bent sheet, binding energy per unit, from single units 0.84 eV
- KBr: lowest cluster flat sheet, binding energy per unit, from single units 1.08 eV
- CdO: lowest cluster flat ring, binding energy per unit, from single units 2.80 eV
- CaS: lowest cluster flat sheet, binding energy per unit, from single units 2.96 eV
- CdTe: lowest cluster flat ring, binding energy per unit, from single units 2.41 eV
- AgI: lowest cluster flat ring, binding energy per unit, from single units 1.57 eV